# Isomers (computed, gas phase, 298.15 K)

## C10H17FN4O5 (±1.3 kJ/mol)

| isomer | ΔH relative to the lowest isomer listed (kJ/mol) |
| --- | --- |
| CCOC[C@H](/C=N\O)Oc1c(F)nnn1COCOC | 0.0 |
| CCOC[C@H](/C=N/O)Oc1c(F)nnn1COCOC | 5.7 |

## C12H15NO2 (±3 kJ/mol)

| isomer | ΔH relative to the lowest isomer listed (kJ/mol) |
| --- | --- |
| C=CC[C@H](OC(C)=O)c1ccc(N)cc1 | 0.0 |
| COc1ccc(C(=C=O)CN(C)C)cc1 | 167.4 |

## C5H8O3 (±0.8 kJ/mol)

| isomer | ΔH relative to the lowest isomer listed (kJ/mol) |
| --- | --- |
| CC(=O)CO/C=C\O | 0.0 |
| CC(=O)CO/C=C/O | 22.3 |

## C9H14O (±0.8 kJ/mol)

| isomer | ΔH relative to the lowest isomer listed (kJ/mol) |
| --- | --- |
| CC(C)/C=C/C=C/C=C/O | 0.0 |
| CC(C)/C=C/C=C/C=C\O | 0.6 |
| CC(C)/C=C/C=C\C=C\O | 5.0 |
| CC(C)/C=C/C=C\C=C/O | 5.6 |